Geometry and vibrations, calculated (gas phase, Å, at the energy minimum):

**CN(C)C(O)(O)CC#N, C5H10N2O2**

Vibrational wavenumbers, cm⁻¹: 72, 98, 126, 218, 235, 260, 310, 327, 366, 386, 390, 402, 432, 497, 542, 571, 607, 800, 914, 920, 974, 1040, 1075, 1120, 1127, 1147, 1193, 1244, 1289, 1316, 1320, 1363, 1426, 1444, 1464, 1476, 1502, 1509, 1517, 1531, 2297, 2961, 2967, 3083, 3094, 3097, 3142, 3152, 3176, 3797, 3800
Zero-point energy: 4.285 eV
Entropy at 298.15 K (vibrations below 60 cm^-1 counted as 60): 403.4 J/(mol K)
Rotational constants (GHz): 2.888, 1.110, 1.068

19
CN(C)C(O)(O)CC#N C5H10N2O2
H 1.1990 -1.8742 0.6080
O -1.7949 0.4896 -0.1303
H 1.1194 0.5749 1.5109
H 0.8120 0.8028 -1.8839
C 1.2712 -1.3760 -0.3542
H -2.2546 0.9228 0.5963
C -0.4786 1.8456 1.9520
N -0.0086 -0.7784 -0.7050
H 2.0872 -0.6411 -0.3168
C 0.2744 1.0335 1.0029
N -1.1344 2.4789 2.6631
O -0.8940 -0.9446 1.4332
H -1.4184 -1.6541 1.0465
C -0.6223 -0.0631 0.3870
H 1.5261 -2.1158 -1.1101
H 0.4502 -0.7089 -2.7209
H -0.8730 0.3580 -2.2374
C 0.0965 -0.0292 -1.9484
H 0.6429 1.6792 0.2074

**FC(F)(F)COCOCc1ccccc1, C10H11F3O2**

Vibrational wavenumbers, cm⁻¹: 9, 18, 28, 37, 82, 125, 166, 218, 229, 318, 358, 362, 398, 410, 431, 484, 541, 560, 598, 621, 627, 697, 711, 758, 833, 863, 870, 926, 950, 991, 994, 1008, 1009, 1013, 1019, 1049, 1098, 1108, 1159, 1174, 1195, 1198, 1202, 1216, 1240, 1288, 1312, 1321, 1331, 1341, 1361, 1404, 1439, 1466, 1489, 1506, 1514, 1521, 1534, 1635, 1655, 3036, 3046, 3051, 3100, 3112, 3114, 3175, 3179, 3189, 3198, 3209
Zero-point energy: 5.482 eV
Entropy at 298.15 K (vibrations below 60 cm^-1 counted as 60): 493.7 J/(mol K)
Rotational constants (GHz): 1.471, 0.250, 0.235

26
FC(F)(F)COCOCc1ccccc1 C10H11F3O2
H 1.4773 2.5472 4.0269
H 1.6542 0.7808 -1.5492
C 0.0214 1.8015 1.0591
F -3.7881 -1.8302 -1.7599
C 1.3527 2.1248 3.0401
C 0.8666 0.4382 -0.8813
H 0.2718 -2.6867 -0.1457
C -2.7387 -1.4881 -2.5053
C -1.4403 -1.9958 -1.9325
O 0.9927 -0.9872 -0.8827
H -0.0426 -1.2472 0.8845
F -2.7424 -0.1589 -2.6233
C 0.0060 -1.6283 -0.1350
H -1.4928 -3.0870 -1.8874
C 2.3652 1.3486 2.4801
H 3.2769 1.1688 3.0321
O -1.2851 -1.4313 -0.6574
H 2.9880 0.2014 0.7746
H -0.6379 -1.6997 -2.6095
H -0.8965 1.9633 0.5090
C 0.1818 2.3517 2.3285
H -0.0985 0.7282 -1.3011
C 2.2061 0.8088 1.2111
H -0.6088 2.9482 2.7616
C 1.0324 1.0337 0.4898
F -2.9214 -2.0048 -3.7270

**COC[C@@H]1CCN(CSc2cccc(NC(C)=O)c2B(O)O)CS1, C15H23BN2O4S2**

Vibrational wavenumbers, cm⁻¹: 15, 21, 26, 38, 51, 63, 66, 77, 106, 115, 116, 140, 158, 163, 170, 200, 208, 240, 250, 262, 272, 298, 304, 335, 347, 369, 380, 399, 415, 426, 457, 461, 470, 503, 520, 536, 544, 572, 585, 598, 603, 619, 628, 701, 721, 723, 730, 747, 758, 764, 813, 819, 844, 885, 905, 924, 935, 945, 972, 986, 992, 1007, 1008, 1012, 1030, 1059, 1061, 1083, 1086, 1099, 1139, 1140, 1142, 1156, 1169, 1184, 1202, 1214, 1228, 1244, 1265, 1280, 1288, 1294, 1307, 1314, 1321, 1350, 1352, 1355, 1367, 1373, 1391, 1400, 1407, 1410, 1450, 1466, 1472, 1476, 1480, 1481, 1482, 1495, 1498, 1504, 1512, 1518, 1579, 1617, 1646, 1757, 2998, 3014, 3036, 3039, 3049, 3055, 3056, 3065, 3067, 3088, 3098, 3108, 3112, 3128, 3141, 3142, 3147, 3188, 3205, 3256, 3570, 3768, 3839
Zero-point energy: 10.454 eV
Entropy at 298.15 K (vibrations below 60 cm^-1 counted as 60): 701.4 J/(mol K)
Rotational constants (GHz): 0.285, 0.136, 0.109

47
COC[C@@H]1CCN(CSc2cccc(NC(C)=O)c2B(O)O)CS1 C15H23BN2O4S2
C 3.8158 -0.9553 1.4022
H 0.6037 -1.4586 2.2739
H 4.4983 2.0956 0.0919
C -2.0491 -0.2463 1.8245
C -3.2474 -1.0246 1.2851
H -4.8860 -0.8594 -0.0971
C 4.0210 1.1414 0.2322
H 2.8594 3.6352 -3.9581
H -3.3432 -0.3120 -0.7576
C 2.7669 -1.3106 0.5584
O 0.4159 -0.0270 -2.1372
C 2.9551 0.7869 -0.6011
H 1.6277 -2.8567 -1.4659
H -2.3739 0.7653 2.0742
H -3.9536 -1.1948 2.0989
S -2.7772 -2.7050 0.7704
H -6.1482 0.6453 1.1247
H -0.0826 -0.4488 -2.8415
H -4.9105 0.9033 2.3749
C 4.4483 0.2650 1.2176
C 2.2193 3.5450 -3.0829
N 2.4891 1.6700 -1.5882
H -0.0753 0.4288 1.2610
N -0.3493 -1.4458 0.4202
H -1.6617 -1.7405 -1.1481
H -1.7074 -0.7233 2.7452
C -0.8942 -0.1506 0.8331
H 1.3125 3.0090 -3.3544
C -5.2492 1.2134 1.3823
B 1.2043 -0.9644 -1.4901
O 1.1418 -2.2264 -2.0084
H -1.2092 0.3694 -0.0734
H -0.8799 -3.2054 -0.5586
C -1.3302 -2.2630 -0.2522
H -5.4911 2.2717 1.4106
H 5.2723 0.5485 1.8572
C 3.0089 2.8726 -1.9830
C -3.9653 -0.3140 0.1357
H 4.1178 -1.6295 2.1905
H -0.2058 -2.9819 1.8760
O -4.2473 1.0432 0.4033
O 4.0120 3.3857 -1.5234
C 0.3665 -2.1470 1.4652
S 1.9536 -2.8542 0.9035
H 1.6487 1.3721 -2.0581
C 2.3164 -0.4715 -0.4784
H 1.9623 4.5492 -2.7550

**NS(=O)(=O)[C@@H]1CC[C@@H](C(=O)Nc2nnns2)CO1, C7H11N5O4S2**

Vibrational wavenumbers, cm⁻¹: 31, 40, 43, 77, 99, 110, 127, 132, 207, 210, 248, 260, 291, 328, 346, 360, 392, 418, 426, 457, 516, 535, 539, 583, 588, 619, 638, 664, 670, 686, 718, 765, 775, 793, 854, 882, 901, 918, 939, 957, 976, 1043, 1057, 1070, 1077, 1095, 1114, 1125, 1201, 1207, 1249, 1253, 1281, 1292, 1298, 1328, 1331, 1348, 1352, 1378, 1397, 1406, 1425, 1461, 1501, 1505, 1532, 1560, 1591, 1758, 3046, 3067, 3077, 3081, 3097, 3122, 3129, 3137, 3538, 3543, 3664
Zero-point energy: 5.818 eV
Entropy at 298.15 K (vibrations below 60 cm^-1 counted as 60): 545.8 J/(mol K)
Rotational constants (GHz): 0.888, 0.158, 0.143

29
NS(=O)(=O)[C@@H]1CC[C@@H](C(=O)Nc2nnns2)CO1 C7H11N5O4S2
H 0.7550 0.5754 2.6962
S 2.2412 2.2841 1.1315
C -0.2437 -1.3214 0.9492
H 1.8497 -0.7895 1.1904
N -3.3487 -2.5312 -4.0194
C 0.6862 1.4658 0.7294
C -1.1235 -1.9189 -0.1234
O 1.9085 3.4508 1.8792
C 0.0092 0.9610 2.0003
H 1.4778 -1.5019 -0.3802
N 2.8704 2.7825 -0.2815
C -1.9080 -1.6019 -2.3772
O 3.1138 1.2753 1.6391
H -0.0713 -2.1139 1.6757
N -2.7413 -1.4764 -4.3995
H -0.5604 -0.3973 -1.4178
O -1.8026 -2.9144 0.0285
H -1.7174 0.2819 0.9276
N -1.9063 -0.9114 -3.4908
C 1.1020 -0.8462 0.4016
S -2.9387 -2.9541 -2.4396
H 0.0702 2.2116 0.2252
H -1.5278 -0.4810 2.4916
C -0.9808 -0.1330 1.6188
H 3.0872 2.0320 -0.9206
O 0.9444 0.4399 -0.2134
H -0.4879 1.7964 2.4877
N -1.1358 -1.2229 -1.3106
H 2.3786 3.5587 -0.6979

**NS(=O)(=O)[C@@H]1CC[C@H](C(=O)Nc2nnns2)CO1, C7H11N5O4S2**

Vibrational wavenumbers, cm⁻¹: 26, 37, 46, 69, 107, 110, 144, 153, 192, 228, 255, 262, 285, 314, 345, 363, 365, 401, 417, 456, 502, 516, 534, 558, 589, 610, 619, 665, 697, 711, 722, 768, 792, 830, 866, 894, 911, 924, 938, 950, 976, 1046, 1053, 1075, 1087, 1097, 1113, 1146, 1190, 1198, 1238, 1252, 1268, 1285, 1298, 1328, 1344, 1351, 1374, 1378, 1395, 1413, 1421, 1464, 1494, 1500, 1511, 1560, 1588, 1739, 3020, 3029, 3042, 3062, 3085, 3108, 3120, 3122, 3507, 3548, 3666
Zero-point energy: 5.806 eV
Entropy at 298.15 K (vibrations below 60 cm^-1 counted as 60): 544.0 J/(mol K)
Rotational constants (GHz): 0.616, 0.223, 0.183

29
NS(=O)(=O)[C@@H]1CC[C@H](C(=O)Nc2nnns2)CO1 C7H11N5O4S2
H 0.6679 -0.9207 0.5994
H -0.2322 2.9632 -0.8554
H -3.2134 -1.5789 1.7013
O -3.6357 -0.3427 -1.3021
N -3.5208 -0.8136 1.1203
H 0.9145 2.1044 -1.8751
H 0.6215 1.0581 2.2869
N 4.0422 -3.5024 -0.4430
O -0.8244 0.3592 1.0739
C 2.4115 -1.8491 0.0485
N 1.6090 -0.7552 0.2601
H -2.2765 1.5410 0.1983
C 0.2493 1.9965 -1.0198
O 3.1218 0.7151 -0.5362
N 2.9687 -3.9672 0.0675
C 0.1040 1.3938 1.3910
C 2.0255 0.5146 -0.0457
H -0.3451 -0.0045 -1.5987
H 1.6991 2.4986 0.4902
S -2.7043 -0.7214 -0.2892
H -4.5186 -0.7817 0.9750
H -0.4398 2.3147 1.6245
N 2.0096 -3.0546 0.3650
O -1.8557 -1.8601 -0.4206
S 3.9780 -1.8298 -0.6175
H -1.4759 1.2476 -2.1008
C 1.0612 1.6514 0.2373
C -0.8117 0.9348 -1.2971
C -1.6299 0.6891 -0.0381

**COC/C(C)=C/c1ccc(N)cc1, C11H15NO**

Vibrational wavenumbers, cm⁻¹: 36, 45, 76, 98, 113, 176, 193, 224, 265, 276, 304, 313, 369, 392, 419, 440, 471, 529, 549, 624, 636, 661, 732, 798, 826, 831, 852, 864, 894, 951, 960, 975, 1004, 1032, 1046, 1078, 1092, 1142, 1146, 1185, 1200, 1211, 1221, 1255, 1307, 1309, 1328, 1357, 1385, 1392, 1427, 1466, 1476, 1489, 1493, 1496, 1500, 1517, 1558, 1625, 1656, 1674, 1708, 2995, 2999, 3031, 3054, 3076, 3091, 3126, 3132, 3140, 3168, 3172, 3184, 3203, 3569, 3671
Zero-point energy: 6.526 eV
Entropy at 298.15 K (vibrations below 60 cm^-1 counted as 60): 479.2 J/(mol K)
Rotational constants (GHz): 2.337, 0.322, 0.309

28
COC/C(C)=C/c1ccc(N)cc1 C11H15NO
H 1.4519 -2.9076 1.6120
C -0.3629 -0.4897 -2.2062
H -0.6187 1.9730 0.2392
C 2.4200 0.2575 2.3054
H 3.4579 -2.7719 2.9490
H -3.1862 -0.1053 -0.8193
C 0.6263 0.2559 0.6632
H -0.2726 -0.2272 -3.2606
O -2.8782 1.0361 -2.5325
C -3.6826 0.6435 -1.4426
C -0.2926 1.0273 -0.1845
H -1.1333 -1.2606 -2.1439
H 0.5776 -0.9167 -1.8665
C 2.4154 -1.1380 2.3515
C -0.7412 0.7258 -1.4133
H 3.1133 0.8104 2.9261
H -1.2234 2.0443 -3.0270
C 0.6159 -1.1402 0.7361
H 4.1044 -1.3294 3.4588
H -0.1052 -1.7015 0.1596
C -1.6818 1.6691 -2.1108
H -4.5940 0.2219 -1.8561
C 1.4926 -1.8269 1.5638
C 1.5346 0.9347 1.4824
H 1.5525 2.0170 1.4648
H -3.9348 1.5029 -0.8130
H -1.9151 2.5205 -1.4612
N 3.2603 -1.8250 3.2258